**Enthalpies of isomers of C10H6F3NOS, computed (gas phase, 298.15 K, ±0.7 kcal/mol)**

| isomer | ΔH relative to the lowest isomer listed (kcal/mol) |
| --- | --- |
| N#Cc1ccc(C(=S)COC(F)(F)F)cc1 | 15.2 |
| FC(F)(F)Oc1ccc(-c2ccncc2)s1 | 8.8 |
| FC(F)(F)Oc1ncccc1-c1cccs1 | 0.0 |